**Computed geometry (gas phase, Å, at the energy minimum)**

C/N=C(/CP(C)C)B(O)O, C5H13BNO2P:

23
C/N=C(/CP(C)C)B(O)O
O -1.19 -2.22 -2.31
H -1.82 -2.94 -2.22
H -1.15 2.20 3.18
H 2.77 -1.58 -1.62
B -0.97 -1.62 -1.11
H 1.22 -2.30 -2.12
H 1.45 0.80 2.90
C -1.25 2.14 2.10
C -0.01 -0.34 -1.04
C 1.82 -1.38 -2.11
O -1.63 -2.07 -0.01
H 2.05 -1.11 -3.14
P -0.52 0.57 1.51
H 0.02 1.75 -0.58
C -0.56 0.86 -0.32
H -2.31 2.17 1.86
N 1.19 -0.25 -1.46
H -1.43 -1.57 0.79
C 1.26 0.87 1.83
H -1.61 1.03 -0.58
H 1.85 0.12 1.32
H 1.56 1.86 1.48
H -0.75 3.00 1.65

Rotational constants (GHz): 1.695, 0.709, 0.575

Fc1nc(Cl)cs1, C3HClFNS:

8
Fc1nc(Cl)cs1
C -0.44 0.09 -1.30
N -1.10 -0.40 -0.32
C 0.92 0.24 0.65
S 1.14 0.69 -1.00
F -0.93 0.15 -2.53
H 1.67 0.40 1.40
Cl -0.94 -0.88 2.29
C -0.32 -0.30 0.80

Rotational constants (GHz): 4.153, 1.220, 0.943

Fc1ccc2nc(Cl)[nH]c2c1, C7H4ClFN2:

15
Fc1ccc2nc(Cl)[nH]c2c1
C -0.20 0.16 0.65
C 0.65 1.66 -0.92
H 0.09 2.29 1.05
C 0.78 0.65 -1.87
N -0.52 -2.09 0.30
N -0.71 -0.42 1.79
Cl -1.48 -2.80 2.68
H -0.93 0.01 2.67
C 0.16 1.47 0.36
C -0.08 -0.89 -0.27
F 1.02 2.90 -1.28
H 0.50 -1.45 -2.26
C -0.87 -1.75 1.50
H 1.17 0.90 -2.84
C 0.41 -0.65 -1.55

Rotational constants (GHz): 3.445, 0.501, 0.437